Calculated bond strengths (isolated molecules, 298.15 K, machine-learned potential, ±0.02 eV)

CSC1CC(S)CCC1=O:

| bond | radicals formed | bond dissociation enthalpy (eV) |
| --- | --- | --- |
| C-S | C[S] + O=C1[CH]CC(S)CC1 | 2.836 |
| C-S | CSC1C[CH]CCC1=O + sulfanyl radical, [SH] | 3.237 |
| C-S | methyl radical, [CH3] + O=C1CCC(S)CC1[S] | 3.275 |
| C-H | CS[C]1CC(S)CCC1=O + hydrogen atom, [H] | 3.640 |
| S-H | CSC1CC([S])CCC1=O + hydrogen atom, [H] | 3.741 |
| C-H | CSC1CC(S)C[CH]C1=O + hydrogen atom, [H] | 3.979 |
| C-H | CSC1C[C](S)CCC1=O + hydrogen atom, [H] | 4.055 |
| C-H | [CH2]SC1CC(S)CCC1=O + hydrogen atom, [H] | 4.098 |
| C-H | CSC1[CH]C(S)CCC1=O + hydrogen atom, [H] | 4.188 |
| C-H | CSC1CC(S)[CH]CC1=O + hydrogen atom, [H] | 4.302 |

CCC(c1ccccc1)c1ccc(C)cc1:

| bond | radicals formed | bond dissociation enthalpy (eV) |
| --- | --- | --- |
| C-C | ethyl radical, [CH2]C + Cc1ccc([CH]c2ccccc2)cc1 | 3.068 |
| C-H | CC[C](c1ccccc1)c1ccc(C)cc1 + hydrogen atom, [H] | 3.616 |
| C-H | [CH2]c1ccc(C(CC)c2ccccc2)cc1 + hydrogen atom, [H] | 3.872 |
| C-C | CC[CH]c1ccc(C)cc1 + phenyl radical, [c]1ccccc1 | 3.890 |
| C-C | CC[CH]c1ccccc1 + Cc1cc[c]cc1 | 3.898 |
| C-C | methyl radical, [CH3] + [CH2]C(c1ccccc1)c1ccc(C)cc1 | 3.912 |
| C-H | C[CH]C(c1ccccc1)c1ccc(C)cc1 + hydrogen atom, [H] | 4.292 |
| C-H | [CH2]CC(c1ccccc1)c1ccc(C)cc1 + hydrogen atom, [H] | 4.406 |
| C-C | CCC(c1cc[c]cc1)c1ccccc1 + methyl radical, [CH3] | 4.481 |
| C-H | CCC(c1[c]cc(C)cc1)c1ccccc1 + hydrogen atom, [H] | 4.837 |
| C-H | CCC(c1[c]cccc1)c1ccc(C)cc1 + hydrogen atom, [H] | 4.841 |
| C-H | CCC(c1c[c]c(C)cc1)c1ccccc1 + hydrogen atom, [H] | 4.870 |
| C-H | CCC(c1c[c]ccc1)c1ccc(C)cc1 + hydrogen atom, [H] | 4.872 |
| C-H | CCC(c1cc[c]cc1)c1ccc(C)cc1 + hydrogen atom, [H] | 4.894 |

N#CCOC(=O)c1cccc(C2CC2)c1:

| bond | radicals formed | bond dissociation enthalpy (eV) |
| --- | --- | --- |
| C-O | [CH2]C#N + [O]C(=O)c1cccc(C2CC2)c1 | 3.318 |
| C-H | N#C[CH]OC(=O)c1cccc(C2CC2)c1 + hydrogen atom, [H] | 3.907 |
| C-H | N#CCOC(=O)c1cccc([C]2CC2)c1 + hydrogen atom, [H] | 4.256 |
| C-O | N#CC[O] + O=[C]c1cccc(C2CC2)c1 | 4.370 |
| C-H | N#CCOC(=O)c1cccc(C2[CH]C2)c1 + hydrogen atom, [H] | 4.700 |
| C-C | N#CCO[C]=O + [c]1cccc(C2CC2)c1 | 4.782 |
| C-H | N#CCOC(=O)c1cc[c]c(C2CC2)c1 + hydrogen atom, [H] | 4.876 |
| C-H | N#CCOC(=O)c1c[c]cc(C2CC2)c1 + hydrogen atom, [H] | 4.904 |
| C-H | N#CCOC(=O)c1[c]c(C2CC2)ccc1 + hydrogen atom, [H] | 4.914 |
| C-C | N#CCOC(=O)c1c[c]ccc1 + [CH]1CC1 | 4.925 |
| C-C | [C]#N + [CH2]OC(=O)c1cccc(C2CC2)c1 | 4.952 |
| C-H | N#CCOC(=O)c1[c]ccc(C2CC2)c1 + hydrogen atom, [H] | 4.961 |

CCN1CCC(C(N)=O)CC1:

| bond | radicals formed | bond dissociation enthalpy (eV) |
| --- | --- | --- |
| C-N | ethyl radical, [CH2]C + NC(=O)C1CC[N]CC1 | 3.498 |
| C-C | methyl radical, [CH3] + [CH2]N1CCC(C(N)=O)CC1 | 3.578 |
| C-C | CCN1CC[CH]CC1 + N[C]=O | 3.743 |
| C-H | CCN1[CH]CC(C(N)=O)CC1 + hydrogen atom, [H] | 3.949 |
| C-H | C[CH]N1CCC(C(N)=O)CC1 + hydrogen atom, [H] | 3.996 |
| C-H | CCN1CC[C](C(N)=O)CC1 + hydrogen atom, [H] | 4.005 |
| C-N | CCN1CCC([C]=O)CC1 + amino radical, [NH2] | 4.256 |
| C-H | CCN1C[CH]C(C(N)=O)CC1 + hydrogen atom, [H] | 4.342 |
| C-H | [CH2]CN1CCC(C(N)=O)CC1 + hydrogen atom, [H] | 4.379 |
| N-H | CCN1CCC(C([NH])=O)CC1 + hydrogen atom, [H] | 4.839 |

CN=C(CC(F)F)S(C)(=O)=O:

| bond | radicals formed | bond dissociation enthalpy (eV) |
| --- | --- | --- |
| C-S | CN=[C]CC(F)F + C[S](=O)=O | 2.853 |
| C-S | CN=C(CC(F)F)[S](=O)=O + methyl radical, [CH3] | 3.100 |
| C-N | methyl radical, [CH3] + CS(=O)(=O)C(=[N])CC(F)F | 3.284 |
| C-C | [CH2]C(=NC)S(C)(=O)=O + F[CH]F | 3.731 |
| C-H | [CH2]N=C(CC(F)F)S(C)(=O)=O + hydrogen atom, [H] | 3.819 |
| C-C | CN=[C]S(C)(=O)=O + [CH2]C(F)F | 3.943 |
| C-H | CN=C([CH]C(F)F)S(C)(=O)=O + hydrogen atom, [H] | 4.143 |
| C-H | CN=C(C[C](F)F)S(C)(=O)=O + hydrogen atom, [H] | 4.501 |
| C-H | [CH2]S(=O)(=O)C(CC(F)F)=NC + hydrogen atom, [H] | 4.561 |
| C-F | CN=C(C[CH]F)S(C)(=O)=O + fluorine atom, [F] | 5.239 |

CC(C=O)CCO:

| bond | radicals formed | bond dissociation enthalpy (eV) |
| --- | --- | --- |
| C-C | methyl radical, [CH3] + O=C[CH]CCO | 3.441 |
| C-C | C[CH]C=O + [CH2]CO | 3.446 |
| C-C | C[CH]CCO + formyl radical, [CH]=O | 3.586 |
| C-H | C[C](C=O)CCO + hydrogen atom, [H] | 3.712 |
| C-C | [CH2]C(C)C=O + [CH2]O | 3.787 |
| C-H | CC([C]=O)CCO + hydrogen atom, [H] | 3.882 |
| C-H | CC(C=O)C[CH]O + hydrogen atom, [H] | 4.022 |
| C-O | [CH2]CC(C)C=O + hydroxyl radical, [OH] | 4.129 |
| C-H | CC([CH]CO)C=O + hydrogen atom, [H] | 4.268 |
| C-H | [CH2]C(C=O)CCO + hydrogen atom, [H] | 4.407 |
| O-H | CC(C=O)CC[O] + hydrogen atom, [H] | 4.543 |

C=Cc1ccc2nc(C=O)[nH]c2c1:

| bond | radicals formed | bond dissociation enthalpy (eV) |
| --- | --- | --- |
| C-H | C=Cc1ccc2nc([C]=O)[nH]c2c1 + hydrogen atom, [H] | 4.104 |
| N-H | C=Cc1ccc2c(c1)[N]C(C=O)=N2 + hydrogen atom, [H] | 4.405 |
| C-H | C=[C]c1ccc2nc(C=O)[nH]c2c1 + hydrogen atom, [H] | 4.431 |
| C-C | C=Cc1ccc2n[c][nH]c2c1 + formyl radical, [CH]=O | 4.515 |
| C-H | [CH]=Cc1ccc2nc(C=O)[nH]c2c1 + hydrogen atom, [H] | 4.811 |
| C-H | C=Cc1[c]cc2nc(C=O)[nH]c2c1 + hydrogen atom, [H] | 4.882 |
| C-H | C=Cc1[c]c2[nH]c(C=O)nc2cc1 + hydrogen atom, [H] | 4.940 |
| C-H | C=Cc1c[c]c2nc(C=O)[nH]c2c1 + hydrogen atom, [H] | 4.976 |
| C-C | vinyl radical, [CH]=C + O=Cc1nc2cc[c]cc2[nH]1 | 5.051 |

C1OCC2SCCC2O1:

| bond | radicals formed | bond dissociation enthalpy (eV) |
| --- | --- | --- |
| C-H | C1OC[C]2SCCC2O1 + hydrogen atom, [H] | 3.974 |
| C-H | [CH]1CC2OCOCC2S1 + hydrogen atom, [H] | 4.016 |
| C-H | [CH]1OCOC2CCSC12 + hydrogen atom, [H] | 4.101 |
| C-H | [CH]1OCC2SCCC2O1 + hydrogen atom, [H] | 4.169 |
| C-H | C1OCC2SCC[C]2O1 + hydrogen atom, [H] | 4.181 |
| C-H | [CH]1CSC2COCOC12 + hydrogen atom, [H] | 4.317 |